Calculated positions (Å) and forces (eV/Å, ±0.009), distorted molecules. Atoms in the order of the SMILES, hydrogens last

CC#CC(C[C@@H]1CO1)(OC)OC

Energy above the relaxed shape: 4.692 eV

26
positions, forces
C -1.479 1.578 2.939 1.404 -0.135 1.225
C -0.640 0.995 1.845 0.814 -0.551 -2.798
C -0.077 0.662 0.772 -1.236 -0.425 2.678
C 0.649 -0.068 -0.420 -3.669 3.503 1.271
C 0.053 -1.421 -0.644 3.413 -1.753 -0.597
C -1.405 -1.500 -0.800 1.813 1.461 -5.578
C -2.270 -1.773 0.209 3.239 -4.902 4.078
O -1.789 -2.899 -0.821 -1.568 2.295 0.139
O 0.472 0.842 -1.519 -2.767 -13.031 -2.624
C 0.649 2.034 -1.386 5.548 5.396 5.009
O 1.895 -0.043 -0.093 5.318 -0.511 2.160
C 2.942 -0.536 -0.959 -5.946 0.604 -2.241
H -2.360 0.923 3.164 0.627 0.868 -0.456
H -1.728 2.640 2.659 -0.078 -1.207 0.465
H -0.852 1.592 3.936 -1.155 0.125 -1.921
H 0.405 -2.162 0.190 -0.699 1.640 -1.117
H 0.723 -1.801 -1.555 -2.129 0.444 1.280
H -1.777 -0.775 -1.645 0.471 -1.714 1.281
H -3.261 -1.559 0.183 -2.605 0.518 0.146
H -1.679 -2.242 1.105 -2.047 1.710 -0.900
H 0.476 2.516 -2.167 -1.609 3.902 -7.284
H 0.076 2.465 -0.704 -2.682 2.101 3.609
H 1.671 2.319 -1.144 0.726 0.172 0.406
H 2.718 -0.100 -1.931 0.093 -0.283 -0.404
H 3.794 -0.146 -0.697 4.504 1.840 2.125
H 2.916 -1.567 -1.027 0.223 -2.065 0.049

Bond to hydrogen, length, relaxed length, force on H away from its neighbour:
C1–H13 1.121 1.089 -1.092
C1–H14 1.126 1.088 -1.237
C1–H15 1.178 1.087 -2.239
C5–H16 1.170 1.089 -2.045
C5–H17 1.193 1.088 -2.315
C6–H18 1.174 1.083 -2.130
C7–H19 1.014 1.082 2.651
C7–H20 1.171 1.083 -2.406
C10–H21 0.934 1.085 8.403
C10–H22 0.990 1.091 4.955
C10–H23 1.088 1.089 0.817
C12–H24 1.089 1.090 0.228
C12–H25 0.973 1.086 5.254
C12–H26 1.034 1.091 2.051

CC/C=C/C=C\C=C\c1cccs1

Energy above the relaxed shape: 2.001 eV

27
positions, forces
C -0.648 -5.019 1.082 -1.106 -2.174 -1.385
C 0.532 -4.234 0.783 -0.569 6.054 7.539
C 0.545 -3.274 -0.261 0.179 -0.464 -3.183
C 0.416 -1.944 -0.381 -0.025 -0.196 0.528
C 0.438 -1.261 -1.659 0.042 -0.155 -0.070
C 0.314 0.069 -1.858 -0.007 0.047 0.089
C 0.137 1.072 -0.834 -0.003 -0.027 0.017
C 0.027 2.385 -1.116 0.012 -0.003 -0.020
C -0.150 3.451 -0.156 -0.012 0.011 0.025
C -0.261 4.792 -0.434 0.007 0.006 -0.003
C -0.426 5.594 0.724 -0.002 0.026 -0.028
C -0.440 4.853 1.870 -0.002 -0.032 0.025
S -0.252 3.180 1.547 0.002 0.001 -0.005
H -0.582 -5.729 0.257 -1.003 -0.847 0.013
H -0.638 -5.584 2.012 0.320 0.191 -0.040
H -1.603 -4.503 1.004 0.256 0.222 -0.058
H 0.429 -3.314 1.858 0.445 -1.976 -2.187
H 1.449 -4.562 1.163 1.469 -1.240 -0.344
H 0.667 -3.868 -1.164 0.005 0.579 -0.979
H 0.290 -1.354 0.520 -0.006 -0.024 0.076
H 0.565 -1.894 -2.530 -0.001 0.011 0.028
H 0.349 0.436 -2.877 -0.001 -0.013 -0.015
H 0.092 0.751 0.201 0.004 0.005 -0.016
H 0.074 2.704 -2.152 -0.005 0.002 -0.001
H -0.223 5.178 -1.442 -0.001 0.004 -0.005
H -0.529 6.668 0.709 -0.002 -0.004 0.002
H -0.551 5.196 2.884 0.003 -0.001 -0.005

Bond to hydrogen, length, relaxed length, force on H away from its neighbour:
C1–H14 1.090 1.090 0.481
C1–H15 1.088 1.088 -0.130
C1–H16 1.088 1.088 -0.115
C2–H17 1.419 1.091 -2.971
C2–H18 1.045 1.093 1.553
C3–H19 1.088 1.088 0.497
C4–H20 1.084 1.084 0.051
C5–H21 1.084 1.084 -0.029
C6–H22 1.084 1.084 0.010
C7–H23 1.085 1.085 -0.017
C8–H24 1.085 1.085 0.001
C10–H25 1.080 1.080 0.006
C11–H26 1.079 1.079 -0.004
C12–H27 1.076 1.076 -0.005

CC(C)C[C@@H](C)C(=O)OO

Energy above the relaxed shape: 1.864 eV

24
positions, forces
C 0.808 -1.913 -0.456 -6.273 -1.692 -1.696
C -0.140 -0.766 -1.015 -0.554 -4.082 2.884
C -0.291 -0.982 -2.444 -4.435 -1.499 -2.930
C 0.379 0.562 -0.683 1.591 0.768 1.035
C 0.544 0.852 0.883 -0.652 -0.940 -2.780
C 1.011 2.255 1.070 -0.147 1.641 2.103
C -0.804 0.617 1.463 -2.300 2.605 1.909
O -1.837 1.327 1.364 2.459 -2.020 -0.601
O -0.719 -0.302 2.436 -0.828 -0.972 -0.029
O -2.058 -0.562 3.022 1.883 -1.051 0.364
H 0.739 -2.022 0.557 0.817 0.272 2.763
H 1.657 -1.901 -0.954 4.503 0.408 -1.460
H 0.363 -2.950 -0.779 0.428 1.809 0.246
H -1.180 -0.969 -0.508 1.697 0.625 -0.866
H -1.053 -0.242 -2.793 0.629 -0.248 -0.158
H 0.529 -0.910 -3.100 1.430 0.278 -0.291
H -0.844 -2.011 -2.802 1.448 2.151 1.398
H 1.393 0.665 -1.174 -1.027 0.265 0.485
H -0.335 1.249 -1.082 -0.101 1.055 -0.277
H 1.238 0.105 1.262 -0.004 0.161 0.246
H 1.242 2.448 2.208 -0.580 -0.095 -2.196
H 1.936 2.374 0.534 0.434 0.137 -0.159
H 0.283 3.028 0.665 0.772 -1.075 0.710
H -2.493 0.166 2.611 -1.191 1.495 -0.703

Bond to hydrogen, length, relaxed length, force on H away from its neighbour:
C1–H11 1.021 1.088 2.657
C1–H12 0.984 1.092 4.627
C1–H13 1.174 1.089 -1.828
C2–H14 1.175 1.095 -1.984
C3–H15 1.118 1.090 -0.544
C3–H16 1.053 1.092 1.314
C3–H17 1.222 1.090 -2.877
C4–H18 1.131 1.093 -1.107
C4–H19 1.068 1.093 0.850
C5–H20 1.088 1.090 -0.027
C6–H21 1.177 1.088 -2.252
C6–H22 1.076 1.090 0.468
C6–H23 1.136 1.088 -1.479
O10–H24 0.942 0.981 2.011

CO[C@@H](Br)COC(C)=O

Energy above the relaxed shape: 6.329 eV

18
positions, forces
C 2.174 -1.123 1.481 -3.291 3.701 -5.890
O 0.991 -1.215 0.485 1.466 -10.730 10.026
C 1.125 -0.443 -0.347 0.891 12.742 -9.816
Br 2.943 -0.502 -1.460 -0.329 -0.340 -0.200
C 0.031 -0.466 -1.357 -1.814 -1.791 -1.133
O -1.272 -0.199 -0.742 -0.425 1.194 1.052
C -1.520 1.103 -0.382 8.682 3.068 -3.753
C -2.700 1.371 0.350 -2.208 -9.898 -0.758
O -0.550 2.043 -0.714 -5.657 -4.711 1.965
H 1.746 -1.646 2.065 -3.906 -7.746 8.189
H 1.890 -0.238 1.790 0.367 5.143 1.687
H 3.060 -1.315 1.157 5.015 -1.104 -2.422
H 1.264 0.686 -0.020 0.027 -1.830 -0.568
H 0.134 0.273 -2.087 0.625 1.044 -1.100
H -0.131 -1.477 -1.868 0.461 1.319 0.983
H -3.569 0.777 -0.431 2.099 1.815 2.511
H -2.876 2.320 0.376 -1.224 5.405 1.153
H -2.600 0.576 1.289 -0.778 2.720 -1.927

Bond to hydrogen, length, relaxed length, force on H away from its neighbour:
C1–H10 0.893 1.085 11.762
C1–H11 0.979 1.091 5.073
C1–H12 0.963 1.090 5.651
C3–H13 1.184 1.088 -1.899
C5–H14 1.044 1.086 1.570
C5–H15 1.144 1.086 -1.670
C8–H16 1.311 1.088 -3.710
C8–H17 0.966 1.083 5.567
C8–H18 1.234 1.088 -3.281